**Calculated electron affinities of radicals (gas phase, 298.15 K, ±0.02 eV)**

radical: anion; electron affinity (eV)
N#C[CH]Cc1cccc(F)c1: N#C[CH-]Cc1cccc(F)c1; 1.738